**Conformers, computed (isolated molecules, atoms numbered as in the SMILES, hydrogens last, ±0.004 eV)**

CCO[C@H]1CC[C@H](C[C@@H](O)C(=O)OC)C[C@@H]1C:

conformer	shape	relative energy (eV)
1	C1-C2-O3-C4 85°; C2-O3-C4-C5 87°; C6-C7-C8-C9 65°; C7-C8-C9-O10 57°; C8-C9-O10-H32 113°; O3 on C4 equatorial; C8 on C7 equatorial; C17 on C16 equatorial; hydrogen bond O10-H···O12 2.06 Å	0.000
2	C1-C2-O3-C4 -178°; C2-O3-C4-C5 -65°; C6-C7-C8-C9 173°; C7-C8-C9-O10 74°; C8-C9-O10-H32 118°; O3 on C4 equatorial; C8 on C7 equatorial; C17 on C16 equatorial; hydrogen bond O10-H···O12 2.02 Å	0.088
3	C1-C2-O3-C4 -175°; C2-O3-C4-C5 -62°; C6-C7-C8-C9 175°; C7-C8-C9-O10 75°; C8-C9-O10-H32 115°; O3 on C4 equatorial; C8 on C7 equatorial; C17 on C16 equatorial; hydrogen bond O10-H···O12 2.03 Å	0.090
4	C1-C2-O3-C4 -72°; C2-O3-C4-C5 115°; C6-C7-C8-C9 62°; C7-C8-C9-O10 57°; C8-C9-O10-H32 156°; O3 on C4 equatorial; C8 on C7 equatorial; C17 on C16 equatorial	0.126
5	C1-C2-O3-C4 -73°; C2-O3-C4-C5 115°; C6-C7-C8-C9 174°; C7-C8-C9-O10 78°; C8-C9-O10-H32 159°; O3 on C4 equatorial; C8 on C7 equatorial; C17 on C16 equatorial	0.177

CCO[C@H]1CC[C@@H](CC)C1:

conformer	shape	relative energy (eV)
1	C1-C2-O3-C4 -177°; C2-O3-C4-C5 173°; C6-C7-C8-C9 -64°	0.000
2	C1-C2-O3-C4 -176°; C2-O3-C4-C5 174°; C6-C7-C8-C9 180°	0.004
3	C1-C2-O3-C4 179°; C2-O3-C4-C5 71°; C6-C7-C8-C9 -62°	0.017
4	C1-C2-O3-C4 177°; C2-O3-C4-C5 71°; C6-C7-C8-C9 -178°	0.018
5	C1-C2-O3-C4 85°; C2-O3-C4-C5 84°; C6-C7-C8-C9 -62°	0.054

CCO[C@@H]1CC[C@H](C[C@]2(C(C)=O)CS2)CC1:

conformer	shape	relative energy (eV)
1	C1-C2-O3-C4 83°; C2-O3-C4-C5 -157°; C6-C7-C8-C9 57°; C7-C8-C9-C10 64°; C8-C9-C10-C11 -164°; O3 on C4 axial; C8 on C7 equatorial	0.000
2	C1-C2-O3-C4 -169°; C2-O3-C4-C5 -68°; C6-C7-C8-C9 -76°; C7-C8-C9-C10 -77°; C8-C9-C10-C11 157°; O3 on C4 axial; C8 on C7 equatorial	0.078
3	C1-C2-O3-C4 176°; C2-O3-C4-C5 -161°; C6-C7-C8-C9 62°; C7-C8-C9-C10 58°; C8-C9-C10-C11 51°	0.232
4	C1-C2-O3-C4 65°; C2-O3-C4-C5 -179°; C6-C7-C8-C9 56°; C7-C8-C9-C10 58°; C8-C9-C10-C11 52°	0.269
5	C1-C2-O3-C4 -85°; C2-O3-C4-C5 -82°; C6-C7-C8-C9 -49°; C7-C8-C9-C10 -60°; C8-C9-C10-C11 -61°; O3 on C4 axial; C8 on C7 equatorial	0.283

CCO[C@@H]1CC[C@@H](C[C@]2(C(C)=O)CS2)CC1:

conformer	shape	relative energy (eV)
1	C1-C2-O3-C4 171°; C2-O3-C4-C5 -168°; C6-C7-C8-C9 -57°; C7-C8-C9-C10 85°; C8-C9-C10-C11 -159°; O3 on C4 equatorial; C8 on C7 equatorial	0.000
2	C1-C2-O3-C4 -173°; C2-O3-C4-C5 -73°; C6-C7-C8-C9 -58°; C7-C8-C9-C10 -61°; C8-C9-C10-C11 167°; O3 on C4 equatorial; C8 on C7 equatorial	0.010
3	C1-C2-O3-C4 176°; C2-O3-C4-C5 -164°; C6-C7-C8-C9 -68°; C7-C8-C9-C10 76°; C8-C9-C10-C11 48°; O3 on C4 equatorial; C8 on C7 equatorial	0.022
4	C1-C2-O3-C4 -84°; C2-O3-C4-C5 -83°; C6-C7-C8-C9 -65°; C7-C8-C9-C10 78°; C8-C9-C10-C11 48°; O3 on C4 equatorial; C8 on C7 equatorial	0.070
5	C1-C2-O3-C4 171°; C2-O3-C4-C5 -168°; C6-C7-C8-C9 -146°; C7-C8-C9-C10 -165°; C8-C9-C10-C11 50°; O3 on C4 equatorial; C8 on C7 equatorial	0.106